## Geometry (computed, isolated molecules, Å, at the energy minimum)

30
C12H16O2
O -2.0478 -0.7242 -0.5744
H -1.0175 -1.7995 0.8648
C 1.5553 0.4980 -0.4590
H 1.9988 1.9260 1.0615
C -0.5386 1.2794 1.7404
C 1.3565 1.8455 0.1817
C 1.3789 -0.9390 -2.4026
C -1.7277 0.6937 1.9023
H 1.6797 2.6193 -0.5167
H -2.7339 1.5155 0.1755
H 2.1521 -2.9329 -2.1833
O -3.1560 -0.4912 0.3386
H 1.0820 -1.0797 -3.4325
H 2.4474 -0.4106 1.2652
C 2.3517 -1.7896 -0.3761
H -3.8034 0.9887 1.4821
H 0.1981 1.1427 2.5272
C 1.1673 0.2864 -1.7835
C 1.9780 -1.9814 -1.7007
H -0.1580 3.1854 0.8831
H -1.8945 0.0961 2.7913
H -0.6319 -2.0975 -0.8483
H -2.1454 -2.7453 -0.1523
C -2.8779 0.7629 0.9498
H 0.7060 1.0945 -2.3373
H -0.7471 1.9951 -0.2691
C -0.0936 2.1331 0.5916
H 2.8151 -2.5937 0.1785
C 2.1405 -0.5577 0.2373
C -1.4342 -1.9197 -0.1350

Structure: COOC/C=C\CCc1ccccc1

23
C6H12BrO3P
H 2.5648 -0.5573 0.9013
C 1.5077 -0.1348 -0.8642
H 3.3361 1.7372 -1.0252
H -1.4729 1.7986 2.0756
H -3.8417 -1.0930 -0.8488
H 0.7272 -1.9009 0.0794
C 0.4899 -1.2244 -0.7407
H -1.3164 2.0613 0.3194
H 4.4812 0.8558 0.0167
C 2.4737 0.0817 0.0301
H -3.5961 -1.1648 0.9159
H 0.4190 -1.8037 -1.6628
H -3.8252 -2.6651 -0.0113
H 0.1331 1.7506 1.3119
H 1.4108 0.5250 -1.7196
C -3.4081 -1.6649 -0.0320
O -1.9955 -1.8174 -0.2322
O -1.0932 0.1109 1.0028
O -1.5902 0.4148 -1.4866
C -0.9228 1.5273 1.1803
P -1.1347 -0.5145 -0.4527
C 3.4539 1.1844 -0.0995
Br 3.1992 2.4935 1.3423

Structure: COP(=O)(C/C=C/CBr)OC

23
C6H12BrO3P
H -2.0321 -0.2719 1.0546
P 0.2402 -0.6865 0.5279
H -0.5125 -0.2382 -2.3694
H -1.8248 -0.8559 -0.5949
H -1.2997 2.7014 -1.8337
H 0.6958 -3.6577 2.2629
C -1.4648 1.2581 -0.3365
C -1.2114 1.6506 -1.5886
H -0.0733 1.1740 -3.3389
C 1.0970 -2.7519 1.8233
H -1.7093 2.0130 0.3996
H 2.2895 1.0596 0.3428
Br -2.3779 0.4581 -3.8807
H 2.3426 1.5904 2.0448
H 1.6677 -2.1993 2.5667
O 1.1144 -0.8537 -0.6351
C 1.6995 1.3836 1.1957
H 1.1301 2.2733 0.9372
O 0.8003 0.3407 1.6002
C -1.4341 -0.1630 0.1515
O -0.0306 -1.9723 1.3980
C -0.8341 0.7418 -2.6987
H 1.7275 -2.9942 0.9711

Structure: COP(=O)(C/C=C\CBr)OC

27
C7H15O4P
C 0.6246 0.3489 1.1526
H -0.7997 -2.6475 2.1727
C -2.1238 -0.9132 1.8631
C -0.7895 -1.5981 1.9014
H -2.7994 -1.9798 0.1045
C -2.7962 -0.9563 0.4894
H 2.8956 -0.9359 -2.2741
O 0.3567 -0.4878 -1.4635
H -0.2896 0.9392 1.2123
H -2.0395 0.1346 2.1558
C -0.0912 2.4232 -1.6005
H 1.4040 0.8499 1.7294
C 3.3910 -0.1641 -1.6905
O -2.1987 -0.0699 -0.4330
H -0.2973 1.9046 -2.5325
H 3.4548 0.7566 -2.2663
H -0.9364 2.2933 -0.9268
H 0.0885 3.4771 -1.7808
H 1.2795 -1.6864 1.6697
H -2.7877 -1.3936 2.5845
O 1.1158 1.9063 -1.0100
O 2.6688 0.0702 -0.4716
C 0.3985 -1.0586 1.6135
H 4.3837 -0.4883 -1.4004
H -1.4082 -0.4721 -0.8248
H -3.8330 -0.6373 0.5945
P 1.1288 0.3852 -0.5682

Structure: COP(=O)(C/C=C\CCO)OC

23
C6H12FO3P
H -1.3474 -1.9806 -2.5854
H 3.1180 -1.0219 -1.1508
O 1.2780 -1.2486 -0.3149
H -0.0415 -3.0830 -2.0763
C -1.0339 -2.7053 -1.8380
C 0.2190 0.7965 1.8315
H 0.7894 2.8034 1.9118
O -0.4783 0.3008 -1.3342
C 0.0875 2.0847 1.5067
H 1.9655 0.2836 -1.5374
H 1.0414 0.5096 2.4739
H -1.7396 -3.5265 -1.7906
C -0.9505 2.6566 0.6042
H -0.5309 2.9104 -0.3681
H -1.7110 -0.0304 1.3214
H 2.7074 0.1958 0.0785
C 2.3317 -0.3833 -0.7619
H -0.5598 -1.2045 1.9606
F -1.4408 3.8303 1.1738
P -0.2289 -0.7533 -0.3487
O -1.0266 -2.0995 -0.5372
C -0.6590 -0.3187 1.3362
H -1.7896 1.9838 0.4448

Structure: COP(=O)(C/C=C\CF)OC